Effects of one substituent, calculated (isolated molecules, 298.15 K, from a machine-learned potential, ±0.02 eV)

Bond dissociation enthalpy

{"substituent": "H", "molecule": "CC(=O)OC(C)CBr", "product": "CC([O])=O + C[CH]CBr", "bond_dissociation_enthalpy_ev": 3.725}
{"substituent": "4-chlorophenyl", "molecule": "CC(CBr)OC(=O)Cc1ccc(Cl)cc1", "product": "C[CH]CBr + [O]C(=O)Cc1ccc(Cl)cc1", "bond_dissociation_enthalpy_ev": 3.785}
{"substituent": "4-nitrophenyl", "molecule": "CC(CBr)OC(=O)Cc1ccc([N+](=O)[O-])cc1", "product": "C[CH]CBr + [O]C(=O)Cc1ccc([N+](=O)[O-])cc1", "bond_dissociation_enthalpy_ev": 3.816}
{"substituent": "cyanomethyl", "molecule": "CC(CBr)OC(=O)CCC#N", "product": "C[CH]CBr + N#CCCC([O])=O", "bond_dissociation_enthalpy_ev": 3.830}
{"substituent": "trifluoromethyl", "molecule": "CC(CBr)OC(=O)CC(F)(F)F", "product": "C[CH]CBr + [O]C(=O)CC(F)(F)F", "bond_dissociation_enthalpy_ev": 3.832}
{"substituent": "carboxy", "molecule": "CC(CBr)OC(=O)CC(=O)O", "product": "C[CH]CBr + [O]C(=O)CC(=O)O", "bond_dissociation_enthalpy_ev": 3.844}

Exchange of chlorine for hydroxyl with O

{"substituent": "dimethylamino", "molecule": "CN(C)CCC(Cl)CF", "product": "CN(C)CCC(O)CF + Cl", "reaction_enthalpy_ev": 0.086}
{"substituent": "methylsulfonyl", "molecule": "CS(=O)(=O)CCC(Cl)CF", "product": "CS(=O)(=O)CCC(O)CF + Cl", "reaction_enthalpy_ev": 0.114}
{"substituent": "ethynyl", "molecule": "C#CCCC(Cl)CF", "product": "C#CCCC(O)CF + Cl", "reaction_enthalpy_ev": 0.133}
{"substituent": "trifluoromethyl", "molecule": "FCC(Cl)CCC(F)(F)F", "product": "OC(CF)CCC(F)(F)F + Cl", "reaction_enthalpy_ev": 0.134}
{"substituent": "phenyl", "molecule": "FCC(Cl)CCc1ccccc1", "product": "OC(CF)CCc1ccccc1 + Cl", "reaction_enthalpy_ev": 0.173}
{"substituent": "H", "molecule": "CCC(Cl)CF", "product": "CCC(O)CF + Cl", "reaction_enthalpy_ev": 0.174}
{"substituent": "2-furyl", "molecule": "FCC(Cl)CCc1ccco1", "product": "OC(CF)CCc1ccco1 + Cl", "reaction_enthalpy_ev": 0.188}